Torsional energies of COC(=O)c1cnco1 (calculated, gas phase, the rest relaxed at each angle, atoms numbered as in the SMILES, hydrogens last, machine-learned potential, ±0.4 kJ/mol)

{"c1_o2_c3_o4_angle_degrees": 0, "energy_kj_per_mol": 0.0}
{"c1_o2_c3_o4_angle_degrees": 60, "energy_kj_per_mol": 36.1}
{"c1_o2_c3_o4_angle_degrees": 120, "energy_kj_per_mol": 46.6}
{"c1_o2_c3_o4_angle_degrees": 180, "energy_kj_per_mol": 38.6}
{"c1_o2_c3_o4_angle_degrees": 240, "energy_kj_per_mol": 46.6}
{"c1_o2_c3_o4_angle_degrees": 300, "energy_kj_per_mol": 36.1}